Computed enthalpies of isomers of C17H30N2O2S (gas phase, 298.15 K, from a machine-learned potential, ±1.3 kJ/mol):

isomer	relative enthalpy (kJ/mol)
O=S(=O)(N[C@@H]1CC[C@@H]2CCCCNC[C@H]21)[C@H]1C[C@H]2CC[C@H]2C1	0
O=S(=O)(N[C@@H]1CC[C@@H]2CCCCNC[C@@H]21)[C@H]1C[C@H]2CC[C@H]2C1	13
O=S(=O)(N[C@@H]1CC[C@@H]2CCCCNC[C@@H]21)C1C[C@@H]2CC[C@H]2C1	90